Computed geometry (gas phase, Å, at the energy minimum):

22
C5H11NO3S2
O 0.3662 3.1247 1.2380
C -0.4701 -1.5982 -2.0932
O -0.0343 -1.5649 0.8396
H -1.9797 -2.4577 -0.8140
N 0.1501 -0.2918 -2.3048
S 0.8659 1.9365 1.8639
H 2.6767 1.6668 0.4769
H -0.9184 -2.0302 -2.9927
H -1.0876 1.3914 2.9853
H 0.2994 -2.2831 -1.7404
H -2.3389 -0.8067 -1.3382
H -0.5154 0.3549 -2.7093
C -0.5268 0.8679 2.2133
H 2.1295 0.0962 1.1400
S -1.5817 0.5776 0.7988
C -0.9141 -0.9778 0.2608
H 1.2328 0.8631 -0.2131
H 0.9169 -0.3663 -2.9594
O 1.6059 2.0275 3.0888
H -0.1519 -0.0834 2.5879
C 1.8176 1.0335 0.6889
C -1.5421 -1.4800 -1.0172

Structure: CS(=O)(=O)CSC(=O)CCN